Tautomeric equilibria, computed (gas phase, 298.15 K, from a machine-learned potential, ±1.7 kJ/mol):

tautomer A	tautomer B	ΔH (A to B) (kJ/mol)	ΔG (A to B) (kJ/mol)
Nc1ccc(C=CC=CC=O)cc1	N=C1C=CC(=CC=CCC=O)C=C1	93.6	93.3
Nc1ccc(C=CC=CC=O)cc1	N=C1C=CC(=CCC=CC=O)C=C1	104.4	105.1
Nc1ccc(C=CC=CC=O)cc1	N=C1C=CC(C=CC=CC=O)C=C1	127.2	127.4
Nc1ccc(C=CC=CC=O)cc1	N=C1C=CC(=CC=CC=CO)C=C1	101.0	102.6
CNOC(C)=O	C=C(O)ONC	105.9	109.2
Fc1n[nH]nc1F	Fc1nn[nH]c1F	33.8	31.9
NC(=O)COC(=O)CO	N=C(O)COC(O)C=O	122.8	126.0
NC(=O)COC(=O)CO	NC(O)=COC(O)=CO	212.4	215.8
NC(=O)COC(=O)CO	N=C(O)COC(O)=CO	164.0	166.7
NC(=O)COC(=O)CO	NC(O)=COC(O)C=O	172.8	174.1
CNC(=O)CC(C)(C)C	CNC(O)=CC(C)(C)C	111.1	115.7
CNC(=O)CC(C)(C)C	CN=C(O)CC(C)(C)C	55.1	60.6
CNc1ccccc1O	CNC1=CC=CCC1=O	51.4	47.6